Heats of reaction, calculated (isolated molecules, 298.15 K, from a machine-learned potential, ±0.04 eV)

| reaction | heat of reaction (eV) | ΔG (eV) |
| --- | --- | --- |
| NCCC(=O)Nc1cccc(-c2ccccc2)c1 + chlorine (ClCl) ⇌ NCCC(=O)Nc1cccc(-c2ccccc2)c1Cl + hydrogen chloride (Cl) | -1.152 | -1.132 |
| NCCC(=O)Nc1cccc(-c2ccccc2)c1 + chlorine (ClCl) ⇌ NCC(Cl)C(=O)Nc1cccc(-c2ccccc2)c1 + hydrogen chloride (Cl) | -1.218 | -1.176 |
| NCCC(=O)Nc1cccc(-c2ccccc2)c1 + methane (C) ⇌ CCC(=O)Nc1cccc(-c2ccccc2)c1 + methylamine (CN) | 0.339 | 0.205 |
| NCCC(=O)Nc1cccc(-c2ccccc2)c1 + chlorine (ClCl) ⇌ NC(Cl)CC(=O)Nc1cccc(-c2ccccc2)c1 + hydrogen chloride (Cl) | -1.467 | -1.427 |
| NCCC(=O)Nc1cccc(-c2ccccc2)c1 + water (O) ⇌ NCCC(=O)O + Nc1cccc(-c2ccccc2)c1 | 0.158 | 0.051 |
| NCCC(=O)Nc1cccc(-c2ccccc2)c1 + chlorine (ClCl) ⇌ NCCC(=O)Nc1cc(-c2ccccc2)ccc1Cl + hydrogen chloride (Cl) | -1.290 | -1.262 |
| NCCC(=O)Nc1cccc(-c2ccccc2)c1 + methane (C) ⇌ CC(=O)Nc1cccc(-c2ccccc2)c1 + ethylamine (CCN) | 0.263 | 0.106 |
| NCCC(=O)Nc1cccc(-c2ccccc2)c1 + nitric acid (O[N+](=O)[O-]) ⇌ NCCC(=O)Nc1cccc(-c2ccccc2)c1[N+](=O)[O-] + water (O) | -1.121 | -1.054 |
| NCCC(=O)Nc1cccc(Br)c1 + methane (C) ⇌ CCC(=O)Nc1cccc(Br)c1 + methylamine (CN) | 0.351 | 0.221 |
| NCCC(=O)Nc1cccc(Br)c1 + chlorine (ClCl) ⇌ NCCC(=O)Nc1cc(Cl)cc(Br)c1 + hydrogen chloride (Cl) | -1.252 | -1.224 |
| NCCC(=O)Nc1cccc(Br)c1 + chlorine (ClCl) ⇌ NCCC(=O)Nc1ccc(Cl)c(Br)c1 + hydrogen chloride (Cl) | -1.180 | -1.147 |
| NCCC(=O)Nc1cccc(Br)c1 + methane (C) ⇌ CCCN + O=CNc1cccc(Br)c1 | 0.547 | 0.423 |
| NCCC(=O)Nc1cccc(Br)c1 + nitric acid (O[N+](=O)[O-]) ⇌ NCCC(=O)Nc1cccc(Br)c1[N+](=O)[O-] + water (O) | -1.032 | -0.961 |
| NCCC(=O)Nc1cccc(Br)c1 + chlorine (ClCl) ⇌ NC(Cl)CC(=O)Nc1cccc(Br)c1 + hydrogen chloride (Cl) | -1.436 | -1.400 |
| NCCC(=O)Nc1cccc(Br)c1 + hydrogen chloride (Cl) ⇌ NCCC(=O)Nc1cccc(Cl)c1 + hydrogen bromide (Br) | 0.048 | 0.046 |
| NCCC(=O)Nc1cccc(Br)c1 + nitric acid (O[N+](=O)[O-]) ⇌ NCCC(=O)Nc1ccc([N+](=O)[O-])c(Br)c1 + water (O) | -1.060 | -0.988 |
| NCCC(=O)Nc1cccc(C(=O)O)c1 + nitric acid (O[N+](=O)[O-]) ⇌ NCCC(=O)Nc1ccc([N+](=O)[O-])c(C(=O)O)c1 + water (O) | -1.030 | -0.955 |
| NCCC(=O)Nc1cccc(C(=O)O)c1 + water (O) ⇌ NCCC(=O)O + Nc1cccc(C(=O)O)c1 | 0.167 | 0.067 |
| NCCC(=O)Nc1cccc(C(=O)O)c1 + chlorine (ClCl) ⇌ NCCC(=O)Nc1ccc(Cl)c(C(=O)O)c1 + hydrogen chloride (Cl) | -1.021 | -0.993 |
| NCCC(=O)Nc1cccc(C(=O)O)c1 + methane (C) ⇌ CCCN + O=CNc1cccc(C(=O)O)c1 | 0.543 | 0.414 |
| NCCC(=O)Nc1cccc(C(=O)O)c1 + chlorine (ClCl) ⇌ NC(Cl)CC(=O)Nc1cccc(C(=O)O)c1 + hydrogen chloride (Cl) | -1.449 | -1.418 |
| NCCC(=O)Nc1cccc(C(=O)O)c1 + chlorine (ClCl) ⇌ NCCC(=O)Nc1cccc(C(=O)O)c1Cl + hydrogen chloride (Cl) | -0.998 | -0.965 |
| NCCC(=O)Nc1cccc(C(=O)O)c1 + nitric acid (O[N+](=O)[O-]) ⇌ NCCC(=O)Nc1cccc(C(=O)O)c1[N+](=O)[O-] + water (O) | -0.980 | -0.895 |
| NCCC(=O)Nc1cccc(C(=O)O)c1 + methylamine (CN) ⇌ CNC(=O)c1cccc(NC(=O)CCN)c1 + water (O) | -0.172 | -0.159 |